## Tautomers (computed, gas phase, 298.15 K, from a machine-learned potential, ±0.5 kcal/mol)

tautomer A: tautomer B, ΔH (A to B) (kcal/mol), ΔG (A to B) (kcal/mol)
- CN(C)c1cc(C(F)(F)F)n[nH]1: CN(C)c1cc(C(F)(F)F)[nH]n1, -0.9, -1.0